# Calculated vibrations (isolated molecules, harmonic)

## O/N=C/[C@H]1CCC[C@H]2O[C@@H](Nc3cc4c(O)onc4cn3)N[C@@H]2N1, C14H18N6O4

Vibrational wavenumbers, cm⁻¹: 18, 27, 38, 61, 77, 104, 125, 137, 152, 168, 181, 208, 227, 258, 278, 287, 290, 308, 333, 353, 374, 396, 402, 417, 446, 473, 476, 506, 514, 532, 553, 556, 607, 627, 636, 660, 685, 728, 740, 765, 775, 779, 786, 819, 839, 843, 860, 885, 901, 918, 930, 938, 956, 960, 971, 977, 1010, 1054, 1074, 1084, 1089, 1100, 1115, 1122, 1148, 1168, 1172, 1189, 1216, 1223, 1253, 1258, 1272, 1278, 1281, 1314, 1321, 1342, 1346, 1358, 1363, 1374, 1379, 1388, 1393, 1398, 1406, 1418, 1433, 1440, 1463, 1486, 1491, 1495, 1498, 1513, 1513, 1529, 1548, 1635, 1702, 1725, 2974, 3008, 3013, 3019, 3038, 3043, 3050, 3082, 3088, 3100, 3101, 3180, 3211, 3528, 3534, 3605, 3813, 3842
Zero-point energy: 888 kJ/mol
Entropy at 298.15 K (vibrations below 60 cm^-1 counted as 60): 614.8 J/(mol K)
Rotational constants (GHz): 0.481, 0.097, 0.088

## CS(=O)(=O)c1cc(CN)ns1, C5H8N2O2S2

Vibrational wavenumbers, cm⁻¹: 29, 54, 96, 107, 171, 213, 235, 271, 287, 309, 332, 398, 432, 471, 543, 571, 598, 672, 729, 781, 837, 853, 889, 947, 976, 979, 990, 1058, 1090, 1178, 1184, 1192, 1304, 1354, 1379, 1389, 1418, 1437, 1458, 1462, 1508, 1554, 1665, 3028, 3060, 3074, 3166, 3178, 3250, 3512, 3602
Zero-point energy: 366 kJ/mol
Entropy at 298.15 K (vibrations below 60 cm^-1 counted as 60): 446.8 J/(mol K)
Rotational constants (GHz): 1.604, 0.543, 0.452

## C=CCCc1cccc([C@H]2CO2)c1, C12H14O

Vibrational wavenumbers, cm⁻¹: 27, 44, 57, 95, 138, 150, 185, 242, 290, 354, 356, 414, 436, 476, 533, 603, 620, 677, 717, 732, 805, 828, 842, 872, 902, 917, 929, 936, 951, 998, 1003, 1012, 1017, 1026, 1038, 1100, 1109, 1137, 1156, 1174, 1182, 1190, 1192, 1262, 1268, 1284, 1320, 1328, 1345, 1354, 1369, 1413, 1460, 1486, 1489, 1498, 1528, 1530, 1638, 1660, 1693, 3026, 3041, 3078, 3092, 3107, 3136, 3139, 3155, 3160, 3168, 3189, 3204, 3205, 3233
Zero-point energy: 600 kJ/mol
Entropy at 298.15 K (vibrations below 60 cm^-1 counted as 60): 463.3 J/(mol K)
Rotational constants (GHz): 1.391, 0.436, 0.366

## CCC[C@H](O)[C@H](O)CF, C6H13FO2

Vibrational wavenumbers, cm⁻¹: 39, 78, 123, 152, 172, 222, 254, 282, 328, 382, 397, 436, 480, 520, 560, 742, 797, 841, 871, 898, 939, 982, 1014, 1051, 1088, 1101, 1138, 1141, 1179, 1234, 1255, 1278, 1309, 1321, 1350, 1389, 1392, 1412, 1420, 1424, 1439, 1448, 1485, 1496, 1506, 1509, 1518, 3015, 3036, 3040, 3045, 3063, 3076, 3084, 3090, 3112, 3122, 3139, 3772, 3804
Zero-point energy: 507 kJ/mol
Entropy at 298.15 K (vibrations below 60 cm^-1 counted as 60): 417.0 J/(mol K)
Rotational constants (GHz): 2.662, 0.920, 0.840

## CC[C@H](CO)OP(=O)(O)O, C4H11O5P

Vibrational wavenumbers, cm⁻¹: 69, 84, 114, 156, 163, 187, 205, 237, 253, 318, 364, 385, 420, 448, 456, 504, 540, 553, 628, 752, 829, 909, 946, 963, 975, 1018, 1032, 1062, 1105, 1113, 1139, 1157, 1168, 1247, 1302, 1310, 1317, 1378, 1404, 1419, 1426, 1448, 1485, 1507, 1510, 1518, 3034, 3042, 3045, 3047, 3084, 3110, 3120, 3135, 3706, 3746, 3864
Zero-point energy: 445 kJ/mol
Entropy at 298.15 K (vibrations below 60 cm^-1 counted as 60): 440.7 J/(mol K)
Rotational constants (GHz): 1.566, 0.953, 0.700